## Bond dissociation enthalpies (calculated, gas phase, 298.15 K, ±2 kJ/mol)

### CC(C)(C)C1=NNCC1

| bond | radicals formed | bond dissociation enthalpy (kJ/mol) |
| --- | --- | --- |
| C-C | [CH3] (methyl radical) + C[C](C)C1=NNCC1 | 298.0 |
| C-C | C[C](C)C (tert-butyl radical) + [C]1=NNCC1 | 425.0 |
| C-H | [CH2]C(C)(C)C1=NNCC1 + [H] (hydrogen atom) | 431.0 |
| N-H | CC(C)(C)C1=N[N]CC1 + [H] (hydrogen atom) | 361.0 |
| C-H | CC(C)(C)C1=NN[CH]C1 + [H] (hydrogen atom) | 377.1 |
| C-H | CC(C)(C)C1=NNC[CH]1 + [H] (hydrogen atom) | 342.3 |

### COC(=O)C1=NNCC1

| bond | radicals formed | bond dissociation enthalpy (kJ/mol) |
| --- | --- | --- |
| C-O | [CH3] (methyl radical) + [O]C(=O)C1=NNCC1 | 368.2 |
| C-O | C[O] (methoxy radical) + O=[C]C1=NNCC1 | 414.1 |
| C-C | CO[C]=O + [C]1=NNCC1 | 443.8 |
| C-H | [CH2]OC(=O)C1=NNCC1 + [H] (hydrogen atom) | 414.2 |
| N-H | COC(=O)C1=N[N]CC1 + [H] (hydrogen atom) | 365.7 |
| C-H | COC(=O)C1=NN[CH]C1 + [H] (hydrogen atom) | 368.5 |
| C-H | COC(=O)C1=NNC[CH]1 + [H] (hydrogen atom) | 346.3 |

### COCC1=NNCC1

| bond | radicals formed | bond dissociation enthalpy (kJ/mol) |
| --- | --- | --- |
| C-O | [CH3] (methyl radical) + [O]CC1=NNCC1 | 351.7 |
| C-O | C[O] (methoxy radical) + [CH2]C1=NNCC1 | 285.9 |
| C-C | [CH2]OC + [C]1=NNCC1 | 421.6 |
| C-H | [CH2]OCC1=NNCC1 + [H] (hydrogen atom) | 402.5 |
| C-H | CO[CH]C1=NNCC1 + [H] (hydrogen atom) | 338.1 |
| N-H | COCC1=N[N]CC1 + [H] (hydrogen atom) | 363.1 |
| C-H | COCC1=NN[CH]C1 + [H] (hydrogen atom) | 376.2 |
| C-H | COCC1=NNC[CH]1 + [H] (hydrogen atom) | 345.6 |

### COc1ccc(C2=NNCC2)cc1

| bond | radicals formed | bond dissociation enthalpy (kJ/mol) |
| --- | --- | --- |
| C-O | [CH3] (methyl radical) + [O]c1ccc(C2=NNCC2)cc1 | 253.7 |
| C-O | C[O] (methoxy radical) + [c]1ccc(C2=NNCC2)cc1 | 427.4 |
| C-C | COc1cc[c]cc1 + [C]1=NNCC1 | 509.1 |
| C-H | [CH2]Oc1ccc(C2=NNCC2)cc1 + [H] (hydrogen atom) | 408.3 |
| C-H | COc1[c]cc(C2=NNCC2)cc1 + [H] (hydrogen atom) | 470.5 |
| C-H | COc1c[c]c(C2=NNCC2)cc1 + [H] (hydrogen atom) | 469.4 |
| N-H | COc1ccc(C2=N[N]CC2)cc1 + [H] (hydrogen atom) | 344.0 |
| C-H | COc1ccc(C2=NN[CH]C2)cc1 + [H] (hydrogen atom) | 372.5 |
| C-H | COc1ccc(C2=NNC[CH]2)cc1 + [H] (hydrogen atom) | 346.5 |

### CP(C)C1=NNCC1

| bond | radicals formed | bond dissociation enthalpy (kJ/mol) |
| --- | --- | --- |
| C-P | [CH3] (methyl radical) + C[P]C1=NNCC1 | 287.8 |
| C-P | C[P]C + [C]1=NNCC1 | 363.8 |
| C-H | [CH2]P(C)C1=NNCC1 + [H] (hydrogen atom) | 410.0 |
| N-H | CP(C)C1=N[N]CC1 + [H] (hydrogen atom) | 356.6 |
| C-H | CP(C)C1=NN[CH]C1 + [H] (hydrogen atom) | 376.4 |
| C-H | CP(C)C1=NNC[CH]1 + [H] (hydrogen atom) | 344.3 |

### CS(=O)(=O)C1=NNCC1

| bond | radicals formed | bond dissociation enthalpy (kJ/mol) |
| --- | --- | --- |
| C-S | [CH3] (methyl radical) + O=[S](=O)C1=NNCC1 | 313.7 |
| C-S | C[S](=O)=O + [C]1=NNCC1 | 340.5 |
| C-H | [CH2]S(=O)(=O)C1=NNCC1 + [H] (hydrogen atom) | 439.3 |
| N-H | CS(=O)(=O)C1=N[N]CC1 + [H] (hydrogen atom) | 369.1 |
| C-H | CS(=O)(=O)C1=NN[CH]C1 + [H] (hydrogen atom) | 376.7 |
| C-H | CS(=O)(=O)C1=NNC[CH]1 + [H] (hydrogen atom) | 347.4 |

### C[Si](C)(C)C1=NNCC1

| bond | radicals formed | bond dissociation enthalpy (kJ/mol) |
| --- | --- | --- |
| C-Si | [CH3] (methyl radical) + C[Si](C)C1=NNCC1 | 381.9 |
| C-Si | C[Si](C)C + [C]1=NNCC1 | 436.7 |
| C-H | [CH2][Si](C)(C)C1=NNCC1 + [H] (hydrogen atom) | 423.7 |
| N-H | C[Si](C)(C)C1=N[N]CC1 + [H] (hydrogen atom) | 362.6 |
| C-H | C[Si](C)(C)C1=NN[CH]C1 + [H] (hydrogen atom) | 374.9 |
| C-H | C[Si](C)(C)C1=NNC[CH]1 + [H] (hydrogen atom) | 341.4 |

### Cc1ccc(C2=NNCC2)cc1

| bond | radicals formed | bond dissociation enthalpy (kJ/mol) |
| --- | --- | --- |
| C-C | [CH3] (methyl radical) + [c]1ccc(C2=NNCC2)cc1 | 432.9 |
| C-C | Cc1cc[c]cc1 + [C]1=NNCC1 | 505.5 |
| C-H | [CH2]c1ccc(C2=NNCC2)cc1 + [H] (hydrogen atom) | 367.5 |
| C-H | Cc1[c]cc(C2=NNCC2)cc1 + [H] (hydrogen atom) | 469.8 |
| C-H | Cc1c[c]c(C2=NNCC2)cc1 + [H] (hydrogen atom) | 476.7 |
| N-H | Cc1ccc(C2=N[N]CC2)cc1 + [H] (hydrogen atom) | 344.9 |
| C-H | Cc1ccc(C2=NN[CH]C2)cc1 + [H] (hydrogen atom) | 371.8 |
| C-H | Cc1ccc(C2=NNC[CH]2)cc1 + [H] (hydrogen atom) | 346.6 |